Enthalpies of isomers, calculated (gas phase, 298.15 K):

C12H15NO2 (±0.2 kcal/mol):

isomer                            relative enthalpy (kcal/mol)
NC[C@@H]1C(=O)OC[C@@H]1Cc1ccccc1  1.8
NC[C@@H]1C(=O)OC[C@H]1Cc1ccccc1   0.0

C8H15NO3 (±0.5 kcal/mol):

isomer                                 relative enthalpy (kcal/mol)
CC(C)[C@@H]1COC[C@@H]([N+](=O)[O-])C1  70.6
CO[C@@H]1CC[C@]2(O)[C@@H](NO)C[C@H]12  67.9
C1COCO[C@@H]2COCN[C@@H]2C1             39.6
OC[C@@H]1N[C@H]2OCCC[C@H]2CO1          21.5
COC(=O)[C@@H]1CNC[C@H](CO)C1           9.4
CC(=O)N[C@@H]1COCC[C@@H]1CO            0.0

C5H10BrN (±0.17 kcal/mol):

isomer           relative enthalpy (kcal/mol)
C/C(Br)=C/N(C)C  0.8
C/C(Br)=C\N(C)C  0.0

C11H10F3NO2S (±0.8 kcal/mol):

isomer                                     relative enthalpy (kcal/mol)
OC[C@@]1(Cc2cscn2)C[C@H](C#CC(F)(F)F)O1    57.5
O/N=C/[C@@H]1Cc2cc(OC(F)(F)F)ccc2CS1       24.4
C[S@@](=O)/C=N\C(=O)Cc1ccc(C(F)(F)F)cc1    18.2
C[S@@](=O)C[C@](O)(C#N)c1ccc(C(F)(F)F)cc1  12.6
CS(=O)(=O)C[C@@H](C#N)c1ccc(C(F)(F)F)cc1   0.0

C4H4F4OS (±0.5 kcal/mol):

isomer             relative enthalpy (kcal/mol)
FCC(=S)COC(F)(F)F  18.9
FCOC(=S)CC(F)(F)F  8.3
O=C(CC(F)(F)F)SCF  0.0

C16H17N (±0.3 kcal/mol):

isomer                      relative enthalpy (kcal/mol)
C(/CCc1ccccc1)=N/Cc1ccccc1  3.7
C(/CCc1ccccc1)=N\Cc1ccccc1  0.0